# Geometry, calculated (gas phase, Å, at the energy minimum)

## C#C[C@]1(Br)CCSC[C@H]1S, C7H9BrS2

19
C#C[C@]1(Br)CCSC[C@H]1S C7H9BrS2
C -1.8650 1.8117 -1.9622
C -1.2886 1.1871 -1.1086
C -0.5124 0.4693 -0.1110
Br -1.5488 0.5403 1.5810
C 0.8146 1.2078 0.1233
C 1.7246 0.5619 1.1518
S 2.2078 -1.1089 0.6749
C 0.5482 -1.7900 0.4708
C -0.2977 -1.0026 -0.5200
S -1.8280 -1.8902 -0.9169
H -2.3963 2.3499 -2.7075
H 1.3247 1.2462 -0.8418
H 0.5781 2.2307 0.4169
H 1.2534 0.5437 2.1333
H 2.6498 1.1299 1.2316
H 0.6809 -2.8028 0.0971
H 0.0441 -1.8470 1.4356
H 0.2329 -0.9602 -1.4752
H -2.3223 -1.8767 0.3270

Rotational constants (GHz): 0.846, 0.631, 0.542

## C#C[C@]1(C#C[C@H]2CCC[C@H]2SC(N)=O)C[C@H]2[C@H](C)[C@H]2C1, C17H21NOS

41
C#C[C@]1(C#C[C@H]2CCC[C@H]2SC(N)=O)C[C@H]2[C@H](C)[C@H]2C1 C17H21NOS
C -2.4381 1.1602 2.0321
C -1.4290 1.1616 1.3709
C -0.1897 1.2235 0.5782
C 0.3016 -0.1245 0.2870
C 0.7148 -1.2186 -0.0121
C 1.1317 -2.5713 -0.3562
C 1.4053 -3.4693 0.8683
C 1.1558 -4.9159 0.3859
C 0.6600 -4.7949 -1.0667
C 0.1054 -3.3769 -1.1793
S -1.5537 -3.2975 -0.4527
C -2.1136 -1.8010 -1.2783
N -3.1273 -1.2027 -0.5910
O -1.6915 -1.4220 -2.3439
C 0.8421 2.0999 1.3424
C 0.4249 3.5285 1.0390
C 0.9641 4.1651 -0.2095
C 1.0411 5.6651 -0.2897
C -0.3826 3.5014 -0.2458
C -0.4513 2.0563 -0.7091
H -3.3183 1.1619 2.6260
H 2.0374 -2.5176 -0.9684
H 2.4131 -3.3140 1.2473
H 0.7104 -3.2018 1.6620
H 0.3989 -5.3921 1.0073
H 2.0527 -5.5291 0.4464
H 1.5002 -4.8775 -1.7582
H -0.0690 -5.5550 -1.3391
H 0.0045 -3.0157 -2.1998
H -3.1095 -1.2887 0.4105
H -3.3983 -0.3005 -0.9455
H 1.8360 1.8779 0.9514
H 0.8358 1.8710 2.4055
H 0.1306 4.1757 1.8526
H 1.7667 3.6263 -0.7023
H 0.1911 6.1160 0.2234
H 1.9509 6.0395 0.1793
H 1.0259 6.0066 -1.3245
H -1.2535 4.1318 -0.3529
H -1.4066 1.7951 -1.1584
H 0.3311 1.8231 -1.4323

Rotational constants (GHz): 0.607, 0.167, 0.153

## C#C[C@]1(C#C[C@H]2CCC[C@@H]2SC(N)=O)C[C@H]2[C@H](C)[C@H]2C1, C17H21NOS

41
C#C[C@]1(C#C[C@H]2CCC[C@@H]2SC(N)=O)C[C@H]2[C@H](C)[C@H]2C1 C17H21NOS
C -1.5428 2.0202 4.3764
C -1.2639 1.8977 3.2102
C -0.9474 1.7820 1.7820
C -0.1488 0.5649 1.5730
C 0.5032 -0.4328 1.3818
C 1.2500 -1.6496 1.0908
C 0.8501 -2.8638 1.9443
C 1.3295 -4.0942 1.1442
C 1.6398 -3.5823 -0.2802
C 1.0209 -2.1883 -0.3283
S 1.7122 -1.0836 -1.5737
C 0.7369 -1.6165 -2.9732
N 1.0542 -0.9400 -4.1111
O -0.0940 -2.4930 -2.9194
C -0.1916 3.0479 1.2694
C -0.6397 3.2462 -0.1596
C -0.6380 2.0668 -1.0914
C -0.5515 2.3304 -2.5703
C -1.9038 2.4454 -0.3750
C -2.2488 1.7489 0.9200
H -1.7844 2.1207 5.4051
H 2.3203 -1.4583 1.2199
H -0.2352 -2.8676 2.0436
H 1.2715 -2.8096 2.9456
H 2.2173 -4.5353 1.5933
H 0.5615 -4.8646 1.1307
H 2.7162 -3.4955 -0.4311
H 1.2427 -4.2177 -1.0678
H -0.0499 -2.2454 -0.5252
H 1.5797 -0.0874 -4.0554
H 0.4360 -1.0671 -4.8924
H -0.5060 3.9006 1.8717
H 0.8837 2.9233 1.3884
H -0.5326 4.2307 -0.5947
H -0.1258 1.1750 -0.7566
H 0.4856 2.4618 -2.8831
H -1.0954 3.2385 -2.8348
H -0.9786 1.5054 -3.1417
H -2.7142 2.8476 -0.9673
H -2.5984 0.7246 0.7985
H -3.0204 2.3140 1.4436

Rotational constants (GHz): 0.401, 0.234, 0.162